Conformers of CC(C)c1ncc2nc(F)c(F)nc2n1, computed (gas phase, atoms numbered as in the SMILES, hydrogens last, from a machine-learned potential, ±0.004 eV):

| conformer | shape | ΔE (eV) |
| --- | --- | --- |
| 1 | C1-C2-C4-N5 61° | 0.000 |
| 2 | C1-C2-C4-N5 -119° | 0.011 |